Computed positions (Å) and forces (kJ/mol/Å, ±0.9), a distorted molecule. Atoms in the order of the SMILES, hydrogens last

C#CCc1ccc(CN)o1

Energy above the relaxed shape: 58.8 kJ/mol

Positions:
C1 -0.099 -4.164 -1.184
C2 -0.462 -3.165 -0.494
C3 -0.885 -2.039 0.256
C4 -0.234 -0.772 -0.210
C5 0.656 -0.459 -1.166
C6 0.896 0.945 -1.125
C7 0.097 1.378 -0.070
C8 -0.127 2.741 0.556
N9 0.332 2.811 1.908
O10 -0.571 0.325 0.485
H11 0.209 -4.973 -1.722
H12 -0.618 -2.230 1.309
H13 -1.992 -1.946 0.198
H14 1.100 -1.215 -1.816
H15 1.515 1.550 -1.671
H16 0.399 3.458 -0.072
H17 -1.216 2.951 0.478
H18 1.310 2.611 1.956
H19 -0.146 2.252 2.489

Forces:
C1 -200.9 555.0 380.7
C2 184.5 -529.4 -377.1
C3 -54.7 98.1 85.6
C4 -15.8 -55.9 30.0
C5 78.1 -111.4 -119.5
C6 -250.5 -81.1 290.9
C7 76.8 44.1 -96.2
C8 -68.4 -115.8 -100.2
N9 165.6 291.7 -173.7
O10 -28.3 100.5 23.4
H11 55.7 -149.3 -98.9
H12 -21.4 26.1 -20.9
H13 60.1 3.2 10.0
H14 -16.2 44.5 14.1
H15 129.3 108.5 -127.9
H16 -4.7 9.8 8.9
H17 67.2 10.8 29.1
H18 33.2 -15.0 12.2
H19 -189.4 -234.5 229.4